Enthalpies of isomers (calculated, gas phase, 298.15 K, ±1 kJ/mol)

C10H10OS

isomer,enthalpy above the lowest of these (kJ/mol)
C=C(/C=C\c1cccs1)[C@H]1CO1,19.0
C=C(/C=C/c1cccs1)[C@H]1CO1,0.0

C16H16O

isomer,enthalpy above the lowest of these (kJ/mol)
OCc1cccc(/C=C\Cc2ccccc2)c1,4.2
OCc1cccc(/C=C/Cc2ccccc2)c1,0.0

C6H7F3O3

isomer,enthalpy above the lowest of these (kJ/mol)
COC(=O)C/C(O)=C/C(F)(F)F,2.9
COC(=O)C/C(O)=C\C(F)(F)F,0.0

C13H13NO3

isomer,enthalpy above the lowest of these (kJ/mol)
C=C(/C=C\c1ccc([N+](=O)[O-])cc1)CC(C)=O,20.3
C=C(/C=C/c1ccc([N+](=O)[O-])cc1)CC(C)=O,0.0